Reaction enthalpies from bond strengths, calculated (gas phase, 298.15 K, bond dissociation enthalpies in kJ/mol, ±2 kJ/mol):

COC(=O)C=Cc1ccc(C#N)cc1 + methane, C -> COC(=O)C=Cc1ccc(C)cc1 + hydrogen cyanide, C#N; broken C-C in COC(=O)C=Cc1ccc(C#N)cc1 558.6, C-H in methane, C 438.0; formed C-C in COC(=O)C=Cc1ccc(C)cc1 434.1, C-H in hydrogen cyanide, C#N 528.3; ΔH 996.6 - 962.4 = 34.2 kJ/mol

COC(=O)C=Cc1ccc(Cl)cc1 + hydrogen chloride, Cl -> COC(=O)C=CCl + chlorobenzene, Clc1ccccc1; broken C-C in COC(=O)C=Cc1ccc(Cl)cc1 499.7, Cl-H in hydrogen chloride, Cl 431.1; formed C-Cl in COC(=O)C=CCl 401.1, C-H in chlorobenzene, Clc1ccccc1 474.5; ΔH 930.8 - 875.6 = 55.2 kJ/mol

COC=CBr + hydrogen sulfide, S -> SCOC=CBr + hydrogen, [H][H]; broken C-H in COC=CBr 410.6, S-H in hydrogen sulfide, S 380.5; formed C-S in SCOC=CBr 304.8, H-H in hydrogen, [H][H] 435.4; ΔH 791.1 - 740.2 = 50.9 kJ/mol